Bond dissociation enthalpies, computed (isolated molecules, 298.15 K, from a machine-learned potential, ±0.6 kcal/mol)

CC(=O)NC1CCN(S)CC1:

bond  radicals formed                              bond dissociation enthalpy (kcal/mol)
N-S   CC(=O)NC1CC[N]CC1 + sulfanyl radical, [SH]   63.5
S-H   CC(=O)NC1CCN([S])CC1 + hydrogen atom, [H]    70.6
C-C   methyl radical, [CH3] + O=[C]NC1CCN(S)CC1    88.4
C-H   CC(=O)NC1C[CH]N(S)CC1 + hydrogen atom, [H]   93.6
C-H   CC(=O)N[C]1CCN(S)CC1 + hydrogen atom, [H]    95.3
C-N   CC([NH])=O + SN1CC[CH]CC1                    96.6
C-N   acetyl radical, C[C]=O + [NH]C1CCN(S)CC1     97.2
C-H   [CH2]C(=O)NC1CCN(S)CC1 + hydrogen atom, [H]  98.4
C-H   CC(=O)NC1[CH]CN(S)CC1 + hydrogen atom, [H]   100.8
N-H   CC(=O)[N]C1CCN(S)CC1 + hydrogen atom, [H]    107.5

CC(=O)NC1CCN([N+](=O)[O-])CC1:

bond  radicals formed                                         bond dissociation enthalpy (kcal/mol)
N-N   CC(=O)NC1CC[N]CC1 + O=[N+][O-]                          49.0
C-C   methyl radical, [CH3] + O=[C]NC1CCN([N+](=O)[O-])CC1    88.9
C-H   CC(=O)NC1C[CH]N([N+](=O)[O-])CC1 + hydrogen atom, [H]   93.6
C-H   CC(=O)N[C]1CCN([N+](=O)[O-])CC1 + hydrogen atom, [H]    95.2
C-N   CC([NH])=O + O=[N+]([O-])N1CC[CH]CC1                    96.1
C-N   acetyl radical, C[C]=O + [NH]C1CCN([N+](=O)[O-])CC1     97.6
C-H   [CH2]C(=O)NC1CCN([N+](=O)[O-])CC1 + hydrogen atom, [H]  98.5
C-H   CC(=O)NC1[CH]CN([N+](=O)[O-])CC1 + hydrogen atom, [H]   101.0
N-H   CC(=O)[N]C1CCN([N+](=O)[O-])CC1 + hydrogen atom, [H]    107.8

CC(=O)NC1CCN(c2ccccc2)CC1:

bond  radicals formed                                     bond dissociation enthalpy (kcal/mol)
C-C   methyl radical, [CH3] + O=[C]NC1CCN(c2ccccc2)CC1    88.2
C-H   CC(=O)NC1C[CH]N(c2ccccc2)CC1 + hydrogen atom, [H]   90.9
C-H   CC(=O)N[C]1CCN(c2ccccc2)CC1 + hydrogen atom, [H]    95.3
C-N   CC(=O)NC1CC[N]CC1 + phenyl radical, [c]1ccccc1      96.0
C-N   CC([NH])=O + [CH]1CCN(c2ccccc2)CC1                  96.7
C-N   acetyl radical, C[C]=O + [NH]C1CCN(c2ccccc2)CC1     97.0
C-H   [CH2]C(=O)NC1CCN(c2ccccc2)CC1 + hydrogen atom, [H]  98.4
C-H   CC(=O)NC1[CH]CN(c2ccccc2)CC1 + hydrogen atom, [H]   101.6
N-H   CC(=O)[N]C1CCN(c2ccccc2)CC1 + hydrogen atom, [H]    107.5
C-H   CC(=O)NC1CCN(c2[c]cccc2)CC1 + hydrogen atom, [H]    111.4
C-H   CC(=O)NC1CCN(c2c[c]ccc2)CC1 + hydrogen atom, [H]    112.3
C-H   CC(=O)NC1CCN(c2cc[c]cc2)CC1 + hydrogen atom, [H]    113.5